Reaction enthalpies from bond strengths, computed (gas phase, 298.15 K, bond dissociation enthalpies in kcal/mol, ±0.5 kcal/mol)

CCN1CCC(O)CC1 + hydrogen bromide (Br) -> bromoethane (CCBr) + OC1CCNCC1: ΔH 1.3 kcal/mol
  broken: C-N in CCN1CCC(O)CC1 80.4, Br-H in hydrogen bromide (Br) 87.2
  formed: C-Br in bromoethane (CCBr) 70.9, N-H in OC1CCNCC1 95.4

FC1CCCCCN1 + methane (C) -> CC1CCCCCN1 + hydrogen fluoride (F): ΔH 1.2 kcal/mol
  broken: C-F in FC1CCCCCN1 113.6, C-H in methane (C) 104.7
  formed: C-C in CC1CCCCCN1 80.8, F-H in hydrogen fluoride (F) 136.3

Cc1cc(Cl)no1 + hydrogen bromide (Br) -> bromomethane (CBr) + Clc1ccon1: ΔH 11.4 kcal/mol
  broken: C-C in Cc1cc(Cl)no1 113.2, Br-H in hydrogen bromide (Br) 87.2
  formed: C-Br in bromomethane (CBr) 70.2, C-H in Clc1ccon1 118.8

C=CC=C(F)C(=O)Br + chloromethane (CCl) -> CC=C(F)C(=O)Br + vinyl chloride (C=CCl): ΔH 2.7 kcal/mol
  broken: C-C in C=CC=C(F)C(=O)Br 120.5, C-Cl in chloromethane (CCl) 83.6
  formed: C-C in CC=C(F)C(=O)Br 106.8, C-Cl in vinyl chloride (C=CCl) 94.6

CCC(N)C(=O)NCO + methane (C) -> CCNC(=O)C(N)CC + water (O): ΔH -4.7 kcal/mol
  broken: C-O in CCC(N)C(=O)NCO 92.1, C-H in methane (C) 104.7
  formed: C-C in CCNC(=O)C(N)CC 82.9, O-H in water (O) 118.6